Octopus cut from diamond, C29H36, heated, 1.5 ps at each temperature, calculated

| temperature (K) | bonds left from before heating | pieces | outcome |
| --- | --- | --- | --- |
| 300 | 100% | 1 | holds its shape |
| 700 | 100% | 1 | holds its shape |
| 1100 | 100% | 1 | holds its shape |
| 1600 | 100% | 1 | holds its shape |
| 2200 | 100% | 1 | holds its shape |

* * *

Pyramid cut from silicon, H48Si48, heated, 1.5 ps at each temperature

{"temperature (K)": "300", "bonds left from before heating": "100%", "pieces": "1", "outcome": "holds its shape"}
{"temperature (K)": "700", "bonds left from before heating": "100%", "pieces": "1", "outcome": "holds its shape"}
{"temperature (K)": "1100", "bonds left from before heating": "100%", "pieces": "1", "outcome": "holds its shape"}
{"temperature (K)": "1600", "bonds left from before heating": "100%", "pieces": "1", "outcome": "holds its shape"}
{"temperature (K)": "2200", "bonds left from before heating": "100%", "pieces": "1", "outcome": "holds its shape"}